Calculated effects of one substituent (gas phase, 298.15 K, from a machine-learned potential, ±2 kJ/mol)

Bond dissociation enthalpy:

substituent	molecule	product	bond dissociation enthalpy (kJ/mol)
dimethylamino	CN(C)COC(=O)NCCN	CN(C)COC(=O)N[CH]CN + [H]	385
formyl	NCCNC(=O)OCC=O	NC[CH]NC(=O)OCC=O + [H]	385
bromo	NCCNC(=O)OCBr	NC[CH]NC(=O)OCBr + [H]	386
ethynyl	C#CCOC(=O)NCCN	C#CCOC(=O)N[CH]CN + [H]	386
cyclopropyl	NCCNC(=O)OCC1CC1	NC[CH]NC(=O)OCC1CC1 + [H]	387
amino	NCCNC(=O)OCN	NC[CH]NC(=O)OCN + [H]	387
ethyl	CCCOC(=O)NCCN	CCCOC(=O)N[CH]CN + [H]	387
tert-butyl	CC(C)(C)COC(=O)NCCN	CC(C)(C)COC(=O)N[CH]CN + [H]	387
aminomethyl	NCCNC(=O)OCCN	NC[CH]NC(=O)OCCN + [H]	387
H	COC(=O)NCCN	COC(=O)N[CH]CN + [H]	387
isopropyl	CC(C)COC(=O)NCCN	CC(C)COC(=O)N[CH]CN + [H]	387
vinyl	C=CCOC(=O)NCCN	C=CCOC(=O)N[CH]CN + [H]	387
benzyl	NCCNC(=O)OCCc1ccccc1	NC[CH]NC(=O)OCCc1ccccc1 + [H]	387
phenyl	NCCNC(=O)OCc1ccccc1	NC[CH]NC(=O)OCc1ccccc1 + [H]	388
methylthio	CSCOC(=O)NCCN	CSCOC(=O)N[CH]CN + [H]	388
methoxy	COCOC(=O)NCCN	COCOC(=O)N[CH]CN + [H]	388
acetamido	CC(=O)NCOC(=O)NCCN	CC(=O)NCOC(=O)N[CH]CN + [H]	388
mercapto	NCCNC(=O)OCS	NC[CH]NC(=O)OCS + [H]	388
acetyl	CC(=O)COC(=O)NCCN	CC(=O)COC(=O)N[CH]CN + [H]	389
acetoxy	CC(=O)OCOC(=O)NCCN	CC(=O)OCOC(=O)N[CH]CN + [H]	389
hydroxy	NCCNC(=O)OCO	NC[CH]NC(=O)OCO + [H]	389
chloro	NCCNC(=O)OCCl	NC[CH]NC(=O)OCCl + [H]	389
carbamoyl	NCCNC(=O)OCC(N)=O	NC[CH]NC(=O)OCC(N)=O + [H]	389
hydroxymethyl	NCCNC(=O)OCCO	NC[CH]NC(=O)OCCO + [H]	390
fluoro	NCCNC(=O)OCF	NC[CH]NC(=O)OCF + [H]	390
trifluoromethyl	NCCNC(=O)OCC(F)(F)F	NC[CH]NC(=O)OCC(F)(F)F + [H]	390
cyano	N#CCOC(=O)NCCN	N#CCOC(=O)N[CH]CN + [H]	390
nitro	NCCNC(=O)OC[N+](=O)[O-]	NC[CH]NC(=O)OC[N+](=O)[O-] + [H]	391
methoxycarbonyl	COC(=O)COC(=O)NCCN	COC(=O)COC(=O)N[CH]CN + [H]	394
methyl	CCOC(=O)NCCN	CCOC(=O)N[CH]CN + [H]	397
carboxy	NCCNC(=O)OCC(=O)O	NC[CH]NC(=O)OCC(=O)O + [H]	399
methylsulfonyl	CS(=O)(=O)COC(=O)NCCN	CS(=O)(=O)COC(=O)N[CH]CN + [H]	400

Proton affinity:

substituent	molecule	product	proton affinity (kJ/mol)
nitro	CC(C)(C)c1cccc(NC[N+](=O)[O-])c1	CC(C)(C)c1cccc([NH2+]C[N+](=O)[O-])c1	855
cyano	CC(C)(C)c1cccc(NCC#N)c1	CC(C)(C)c1cccc([NH2+]CC#N)c1	871
fluoro	CC(C)(C)c1cccc(NCF)c1	CC(C)(C)c1cccc([NH2+]CF)c1	878
bromo	CC(C)(C)c1cccc(NCBr)c1	CC(C)(C)c1cccc([NH2+]CBr)c1	879
chloro	CC(C)(C)c1cccc(NCCl)c1	CC(C)(C)c1cccc([NH2+]CCl)c1	882
trifluoromethyl	CC(C)(C)c1cccc(NCC(F)(F)F)c1	CC(C)(C)c1cccc([NH2+]CC(F)(F)F)c1	888
methylsulfonyl	CC(C)(C)c1cccc(NCS(C)(=O)=O)c1	CC(C)(C)c1cccc([NH2+]CS(C)(=O)=O)c1	891
mercapto	CC(C)(C)c1cccc(NCS)c1	CC(C)(C)c1cccc([NH2+]CS)c1	911
hydroxy	CC(C)(C)c1cccc(NCO)c1	CC(C)(C)c1cccc([NH2+]CO)c1	913
formyl	CC(C)(C)c1cccc(NCC=O)c1	CC(C)(C)c1cccc([NH2+]CC=O)c1	915
acetoxy	CC(=O)OCNc1cccc(C(C)(C)C)c1	CC(=O)OC[NH2+]c1cccc(C(C)(C)C)c1	917
carboxy	CC(C)(C)c1cccc(NCC(=O)O)c1	CC(C)(C)c1cccc([NH2+]CC(=O)O)c1	918
ethynyl	C#CCNc1cccc(C(C)(C)C)c1	C#CC[NH2+]c1cccc(C(C)(C)C)c1	920
methoxy	COCNc1cccc(C(C)(C)C)c1	COC[NH2+]c1cccc(C(C)(C)C)c1	920
H	CNc1cccc(C(C)(C)C)c1	C[NH2+]c1cccc(C(C)(C)C)c1	925
methylthio	CSCNc1cccc(C(C)(C)C)c1	CSC[NH2+]c1cccc(C(C)(C)C)c1	926
methoxycarbonyl	COC(=O)CNc1cccc(C(C)(C)C)c1	COC(=O)C[NH2+]c1cccc(C(C)(C)C)c1	930
acetyl	CC(=O)CNc1cccc(C(C)(C)C)c1	CC(=O)C[NH2+]c1cccc(C(C)(C)C)c1	932
carbamoyl	CC(C)(C)c1cccc(NCC(N)=O)c1	CC(C)(C)c1cccc([NH2+]CC(N)=O)c1	934
vinyl	C=CCNc1cccc(C(C)(C)C)c1	C=CC[NH2+]c1cccc(C(C)(C)C)c1	934
methyl	CCNc1cccc(C(C)(C)C)c1	CC[NH2+]c1cccc(C(C)(C)C)c1	937
ethyl	CCCNc1cccc(C(C)(C)C)c1	CCC[NH2+]c1cccc(C(C)(C)C)c1	941
amino	CC(C)(C)c1cccc(NCN)c1	CC(C)(C)c1cccc([NH2+]CN)c1	942
dimethylamino	CN(C)CNc1cccc(C(C)(C)C)c1	CN(C)C[NH2+]c1cccc(C(C)(C)C)c1	942
isopropyl	CC(C)CNc1cccc(C(C)(C)C)c1	CC(C)C[NH2+]c1cccc(C(C)(C)C)c1	944
phenyl	CC(C)(C)c1cccc(NCc2ccccc2)c1	CC(C)(C)c1cccc([NH2+]Cc2ccccc2)c1	945
cyclopropyl	CC(C)(C)c1cccc(NCC2CC2)c1	CC(C)(C)c1cccc([NH2+]CC2CC2)c1	946
acetamido	CC(=O)NCNc1cccc(C(C)(C)C)c1	CC(=O)NC[NH2+]c1cccc(C(C)(C)C)c1	948
tert-butyl	CC(C)(C)CNc1cccc(C(C)(C)C)c1	CC(C)(C)C[NH2+]c1cccc(C(C)(C)C)c1	949
hydroxymethyl	CC(C)(C)c1cccc(NCCO)c1	CC(C)(C)c1cccc([NH2+]CCO)c1	950
aminomethyl	CC(C)(C)c1cccc(NCCN)c1	CC(C)(C)c1cccc([NH2+]CCN)c1	964